# Conformers, computed (gas phase, atoms numbered as in the SMILES, hydrogens last, from a machine-learned potential, ±0.4 kJ/mol)

## CS(=O)(=O)N(C(=O)O)c1ccc([N+](=O)[O-])cc1

| conformer | shape | energy above the lowest (kJ/mol) |
| --- | --- | --- |
| 1 | C1-S2-N5-C6 89°; S2-N5-C6-O7 -166°; N5-C6-O8-H21 4°; S2-N5-C9-C10 -77°; C11-C12-N13-O14 1°; hydrogen bond O8-H···O3 1.70 Å | 0.0 |
| 2 | C1-S2-N5-C6 66°; S2-N5-C6-O7 -12°; N5-C6-O8-H21 179°; S2-N5-C9-C10 -67°; C11-C12-N13-O14 -178° | 1.5 |
| 3 | C1-S2-N5-C6 72°; S2-N5-C6-O7 166°; N5-C6-O8-H21 177°; S2-N5-C9-C10 107°; C11-C12-N13-O14 0° | 6.0 |

## FCO[SiH2]c1ccc(F)cc1

| conformer | shape | energy above the lowest (kJ/mol) |
| --- | --- | --- |
| 1 | F1-C2-O3-Si4 56°; C2-O3-Si4-C5 42°; O3-Si4-C5-C6 -89° | 0.0 |
| 2 | F1-C2-O3-Si4 -55°; C2-O3-Si4-C5 -41°; O3-Si4-C5-C6 82° | 0.1 |
| 3 | F1-C2-O3-Si4 67°; C2-O3-Si4-C5 -99°; O3-Si4-C5-C6 -125° | 1.2 |
| 4 | F1-C2-O3-Si4 -66°; C2-O3-Si4-C5 -157°; O3-Si4-C5-C6 39° | 3.2 |
| 5 | F1-C2-O3-Si4 -68°; C2-O3-Si4-C5 78°; O3-Si4-C5-C6 65° | 4.0 |